**Reaction enthalpies from bond strengths, calculated (gas phase, 298.15 K, bond dissociation enthalpies in kJ/mol, machine-learned potential, ±2 kJ/mol)**

CC#CC(C)Cl + hydrogen bromide (Br) → CC#CBr + chloroethane (CCCl): ΔH 56.3 kJ/mol
  broken: C-C in CC#CC(C)Cl 498.8, Br-H in hydrogen bromide (Br) 364.7
  formed: C-Br in CC#CBr 399.8, C-H in chloroethane (CCCl) 407.4

O=CCNS(=O)(=O)c1cccc(C=O)c1 + hydrogen peroxide (OO) → O=Cc1cccc(S(=O)(=O)O)c1 + O=CCNO: ΔH -110.0 kJ/mol
  broken: S-N in O=CCNS(=O)(=O)c1cccc(C=O)c1 312.4, O-O in hydrogen peroxide (OO) 209.5
  formed: S-O in O=Cc1cccc(S(=O)(=O)O)c1 372.0, N-O in O=CCNO 259.9